Computed conformers (isolated molecules, atoms numbered as in the SMILES, hydrogens last, ±0.1 kcal/mol)

NC(=O)[C@@H]1CCC[C@H]1NC(=O)Nc1cncs1

conformer	shape	ΔE (kcal/mol)
1	H18-N1-C2-O3 173°; N1-C2-C4-C5 -177°; C7-C8-N9-C10 -172°; C8-N9-C10-O11 5°; N9-C10-N12-C13 -178°; hydrogen bond N1-H···O11 1.95 Å	0.00
2	H18-N1-C2-O3 8°; N1-C2-C4-C5 -165°; C7-C8-N9-C10 -173°; C8-N9-C10-O11 -8°; N9-C10-N12-C13 178°; hydrogen bond N1-H···O11 2.03 Å	0.01
3	H18-N1-C2-O3 4°; N1-C2-C4-C5 -176°; C7-C8-N9-C10 -172°; C8-N9-C10-O11 5°; N9-C10-N12-C13 -180°; hydrogen bond N1-H···O11 1.95 Å	1.76
4	H18-N1-C2-O3 168°; N1-C2-C4-C5 -165°; C7-C8-N9-C10 -172°; C8-N9-C10-O11 -7°; N9-C10-N12-C13 178°; hydrogen bond N1-H···O11 2.03 Å	1.82

C[C@@](Cl)(N[C@@H](N)C(=O)O[C@H]1C[C@@H]([N+](=O)[O-])C1)Oc1ccccc1Br

conformer	shape	ΔE (kcal/mol)
1	C1-C2-N4-C5 170°; C2-N4-C5-N6 162°; N4-C5-N6-H30 -176°; N4-C5-C7-O8 152°; C5-C7-O9-C10 -178°	0.00
2	C1-C2-N4-C5 169°; C2-N4-C5-N6 150°; N4-C5-N6-H30 -53°; N4-C5-C7-O8 -18°; C5-C7-O9-C10 176°	0.42
3	C1-C2-N4-C5 72°; C2-N4-C5-N6 86°; N4-C5-N6-H30 -54°; N4-C5-C7-O8 -82°; C5-C7-O9-C10 -175°	0.75
4	C1-C2-N4-C5 168°; C2-N4-C5-N6 153°; N4-C5-N6-H30 -176°; N4-C5-C7-O8 -48°; C5-C7-O9-C10 -178°	1.53
5	C1-C2-N4-C5 -56°; C2-N4-C5-N6 94°; N4-C5-N6-H30 56°; N4-C5-C7-O8 -1°; C5-C7-O9-C10 180°; hydrogen bond N4-H···O8 2.13 Å	1.95

C[C@@](Cl)(N[C@@H](N)C(=O)O[C@H]1C[C@H]([N+](=O)[O-])C1)Oc1ccccc1Br

conformer	shape	ΔE (kcal/mol)
1	C1-C2-N4-C5 166°; C2-N4-C5-N6 61°; N4-C5-N6-H30 -68°; N4-C5-C7-O8 -42°; C5-C7-O9-C10 175°	0.00
2	C1-C2-N4-C5 -60°; C2-N4-C5-N6 95°; N4-C5-N6-H30 175°; N4-C5-C7-O8 0°; C5-C7-O9-C10 180°; hydrogen bond N4-H···O8 2.16 Å	1.47
3	C1-C2-N4-C5 -63°; C2-N4-C5-N6 84°; N4-C5-N6-H30 58°; N4-C5-C7-O8 -144°; C5-C7-O9-C10 176°	1.70
4	C1-C2-N4-C5 178°; C2-N4-C5-N6 166°; N4-C5-N6-H30 -73°; N4-C5-C7-O8 129°; C5-C7-O9-C10 -179°	2.57
5	C1-C2-N4-C5 -70°; C2-N4-C5-N6 142°; N4-C5-N6-H30 -49°; N4-C5-C7-O8 -16°; C5-C7-O9-C10 177°	2.75

C[C@@](Cl)(N[C@H](N)C(=O)O[C@H]1C[C@@H]([N+](=O)[O-])C1)Oc1ccccc1Br

conformer	shape	ΔE (kcal/mol)
1	C1-C2-N4-C5 66°; C2-N4-C5-N6 -102°; N4-C5-N6-H30 -57°; N4-C5-C7-O8 17°; C5-C7-O9-C10 -179°; hydrogen bond N4-H···O8 2.20 Å	0.00
2	C1-C2-N4-C5 175°; C2-N4-C5-N6 -89°; N4-C5-N6-H30 48°; N4-C5-C7-O8 119°; C5-C7-O9-C10 -180°	2.67
3	C1-C2-N4-C5 163°; C2-N4-C5-N6 62°; N4-C5-N6-H30 -74°; N4-C5-C7-O8 -55°; C5-C7-O9-C10 -178°	2.99
4	C1-C2-N4-C5 69°; C2-N4-C5-N6 -85°; N4-C5-N6-H30 -175°; N4-C5-C7-O8 140°; C5-C7-O9-C10 -177°	4.18
5	C1-C2-N4-C5 177°; C2-N4-C5-N6 -98°; N4-C5-N6-H30 -49°; N4-C5-C7-O8 156°; C5-C7-O9-C10 -175°	5.49

C[Si](C)(C)n1nnc(O)c1C(F)F

conformer	shape	ΔE (kcal/mol)
1	C1-Si2-N5-N6 -23°; N7-C8-O9-H23 -1°; C8-C10-C11-F12 -133°	0.00
2	C1-Si2-N5-N6 27°; N7-C8-O9-H23 0°; C8-C10-C11-F12 125°	2.36
3	C1-Si2-N5-N6 29°; N7-C8-O9-H23 178°; C8-C10-C11-F12 1°	3.06
4	C1-Si2-N5-N6 -22°; N7-C8-O9-H23 156°; C8-C10-C11-F12 105°	5.34

NCN(/C(=N/C1(Cl)COC1)C(N)=O)c1csnn1

conformer	shape	ΔE (kcal/mol)
1	H19-N1-C2-N3 59°; N1-C2-N3-C4 -74°; C2-N3-C4-N5 4°; C4-N5-C6-Cl7 60°; N3-C4-C11-N12 54°	0.00
2	H19-N1-C2-N3 62°; N1-C2-N3-C4 105°; C2-N3-C4-N5 169°; C4-N5-C6-Cl7 -68°; N3-C4-C11-N12 -72°	0.93
3	H19-N1-C2-N3 71°; N1-C2-N3-C4 95°; C2-N3-C4-N5 171°; C4-N5-C6-Cl7 99°; N3-C4-C11-N12 -57°; hydrogen bond N12-H···N1 2.05 Å	1.59